**Computed proton affinities (isolated molecules, 298.15 K, ±2 kJ/mol)**

COCC1CCC(=O)N1:

ion formed,atom,proton affinity (kJ/mol)
COCC1CCC(=[OH+])N1,O,910.6
C[OH+]CC1CCC(=O)N1,O,821.6

CP(C)C1CCC(=O)N1:

ion formed,atom,proton affinity (kJ/mol)
C[PH+](C)C1CCC(=O)N1,P,930.5
CP(C)C1CCC(=[OH+])N1,O,904.8

CS(=O)C1CCC(=O)N1:

ion formed,atom,proton affinity (kJ/mol)
CS(=O)C1CCC(=[OH+])N1,O,885.8
CS(=[OH+])C1CCC(=O)N1,O,877.3

N#CCC1CCC(=O)N1:

ion formed,atom,proton affinity (kJ/mol)
N#CCC1CCC(=[OH+])N1,O,879.8
[NH+]#CCC1CCC(=O)N1,N,783.6

NC(=O)C1CCC(=O)N1:

ion formed,atom,proton affinity (kJ/mol)
NC(=O)C1CCC(=[OH+])N1,O,892.5
NC(=[OH+])C1CCC(=O)N1,O,862.7

NCC1CCC(=O)N1:

ion formed,atom,proton affinity (kJ/mol)
NCC1CCC(=[OH+])N1,O,915.3
[NH3+]CC1CCC(=O)N1,N,900.0

O=C1CCC(C(=O)O)N1:

ion formed,atom,proton affinity (kJ/mol)
O=C(O)C1CCC(=[OH+])N1,O,880.8
O=C1CCC(C(O)=[OH+])N1,O,799.7

O=C1CCC(CCO)N1:

ion formed,atom,proton affinity (kJ/mol)
OCCC1CCC(=[OH+])N1,O,928.1